Computed positions (Å), displacements from the relaxed shape (Å), forces (eV/Å, ±0.009) and work on the way back, half of force times distance (eV), distorted molecules. Atoms in the order of the SMILES, hydrogens last

**COc1cc(CC#N)no1**

C1: at (1.257, 2.681, -0.118); moved by (0.000, 0.000, 0.000); force (0.665, 0.683, 0.019); work (0.000)
O2: at (-0.156, 2.479, -0.144); moved by (0.000, 0.000, 0.000); force (2.747, 9.900, -0.019); work (0.000)
C3: at (-0.469, 1.360, -0.142); moved by (0.043, 0.152, -0.002); force (-4.126, -16.367, 0.072); work (1.333)
C4: at (0.167, 0.028, -0.124); moved by (0.000, 0.000, 0.000); force (-0.416, 2.952, -0.047); work (0.000)
C5: at (-0.885, -0.922, -0.122); moved by (0.000, 0.000, 0.000); force (0.366, 0.843, 0.001); work (0.000)
C6: at (-0.797, -2.416, -0.130); moved by (0.000, 0.000, 0.000); force (0.096, 0.036, -0.019); work (0.000)
C7: at (0.140, -2.910, 0.880); moved by (0.000, 0.000, 0.000); force (0.013, -0.024, 0.019); work (0.000)
N8: at (0.897, -3.288, 1.667); moved by (0.000, 0.000, 0.000); force (-0.009, 0.002, -0.015); work (0.000)
N9: at (-2.070, -0.368, -0.135); moved by (0.000, 0.000, 0.000); force (0.508, 0.539, -0.003); work (0.000)
O10: at (-1.830, 1.015, -0.152); moved by (0.000, 0.000, 0.000); force (0.455, 1.742, -0.018); work (0.000)
H11: at (1.684, 2.243, 0.783); moved by (0.000, 0.000, 0.000); force (-0.172, -0.052, -0.025); work (0.000)
H12: at (1.716, 2.239, -1.001); moved by (0.000, 0.000, 0.000); force (-0.160, -0.054, 0.008); work (0.000)
H13: at (1.405, 3.754, -0.118); moved by (0.000, 0.000, 0.000); force (-0.001, -0.039, -0.002); work (0.000)
H14: at (1.226, -0.144, -0.095); moved by (0.000, 0.000, 0.000); force (0.054, -0.163, 0.011); work (0.000)
H15: at (-0.460, -2.767, -1.105); moved by (0.000, 0.000, 0.000); force (-0.003, -0.010, 0.003); work (0.000)
H16: at (-1.786, -2.830, 0.054); moved by (0.000, 0.000, 0.000); force (-0.018, 0.011, 0.012); work (0.000)

Sum of the work: 1.333 eV. Energy above the relaxed shape: 1.226 eV

**O=C=C(CC(=O)O)c1ccncc1**

O1: at (-2.269, -2.686, -0.596); moved by (-0.040, -0.051, -0.065); force (-12.220, -21.591, -3.485); work (-0.908)
C2: at (-1.777, -1.816, -0.454); moved by (-0.082, -0.200, -0.065); force (14.754, 25.953, 3.955); work (3.329)
C3: at (-1.131, -0.528, -0.283); moved by (-0.041, -0.079, -0.049); force (0.493, 0.632, 0.723); work (0.053)
C4: at (-1.908, 0.683, 0.467); moved by (-0.009, -0.017, 0.154); force (1.173, 1.284, -5.999); work (0.478)
C5: at (-1.471, 1.191, 1.866); moved by (0.025, 0.096, 0.150); force (-4.166, -9.070, -8.687); work (1.139)
O6: at (-1.110, 2.202, 2.035); moved by (0.021, 0.009, -0.009); force (4.401, 12.709, 3.717); work (-0.087)
O7: at (-1.575, 0.139, 2.501); moved by (0.034, 0.072, -0.075); force (-0.036, -4.014, 9.711); work (0.509)
C8: at (0.370, -0.118, -0.671); moved by (0.040, 0.201, -0.103); force (-1.254, -6.170, -0.106); work (0.640)
C9: at (1.104, 0.963, -0.257); moved by (0.105, 0.072, 0.132); force (5.810, -7.777, -5.174); work (0.316)
C10: at (2.441, 1.042, -0.601); moved by (0.095, 0.068, 0.126); force (2.420, -0.194, -2.369); work (0.041)
N11: at (3.061, 0.012, -1.233); moved by (-0.003, 0.048, -0.016); force (0.436, -0.363, -0.598); work (0.005)
C12: at (2.412, -1.158, -1.559); moved by (-0.003, 0.037, -0.179); force (0.856, 0.440, 1.247); work (0.105)
C13: at (1.085, -1.249, -1.235); moved by (0.007, 0.138, -0.156); force (-0.281, 0.677, 0.769); work (0.014)
H14: at (-2.921, 0.349, 0.293); moved by (0.035, -0.082, -0.048); force (-0.661, 0.671, 0.832); work (0.059)
H15: at (-1.710, 1.695, -0.418); moved by (0.082, 0.115, -0.100); force (-0.776, -2.879, 2.802); work (0.337)
H16: at (-1.453, 0.332, 3.580); moved by (-0.118, -0.068, 0.140); force (-0.167, -0.767, -3.814); work (0.231)
H17: at (0.515, 1.530, 0.061); moved by (0.014, -0.232, 0.048); force (-7.378, 10.020, 5.518); work (1.082)
H18: at (3.160, 1.958, -0.690); moved by (0.287, 0.047, -0.096); force (-1.897, -1.443, 1.155); work (0.362)
H19: at (2.991, -2.106, -1.907); moved by (-0.009, -0.090, -0.131); force (-0.794, 2.178, 0.495); work (0.127)
H20: at (0.696, -2.242, -1.115); moved by (0.067, 0.116, 0.128); force (-0.709, -0.298, -0.693); work (0.085)

Sum of the work: 7.917 eV. Energy above the relaxed shape: 7.802 eV

**CC(=O)[C@@H]1C[C@H]1/C=C/CO**

C1: at (0.084, 2.477, 2.822); moved by (-0.061, -0.037, 0.065); force (1.971, -0.369, 0.612); work (0.033)
C2: at (0.670, 2.405, 1.245); moved by (0.102, 0.125, -0.087); force (-14.662, -37.379, 21.569); work (4.022)
O3: at (0.967, 3.218, 0.816); moved by (0.079, 0.026, 0.220); force (13.551, 34.889, -20.324); work (1.247)
C4: at (0.556, 0.792, 0.848); moved by (-0.008, -0.079, -0.011); force (2.837, 6.307, -0.597); work (0.257)
C5: at (1.517, 0.311, -0.174); moved by (-0.055, -0.183, 0.030); force (8.701, 1.836, -0.544); work (0.415)
C6: at (0.266, 0.560, -0.501); moved by (0.120, -0.072, 0.089); force (-12.892, -0.567, -5.513); work (0.998)
C7: at (-0.823, -0.590, -0.887); moved by (-0.115, -0.054, 0.006); force (19.445, -4.567, 0.846); work (0.992)
C8: at (-0.119, -1.914, -1.003); moved by (0.152, -0.153, 0.187); force (-10.263, 5.713, -1.726); work (1.378)
C9: at (-1.258, -2.868, -1.485); moved by (-0.073, 0.045, -0.024); force (3.986, -3.675, 2.411); work (0.257)
O10: at (-1.081, -3.517, -2.714); moved by (-0.113, -0.044, 0.036); force (-0.233, -3.469, 3.418); work (-0.151)
H11: at (0.276, 3.534, 2.981); moved by (0.092, -0.039, -0.006); force (-0.104, 0.190, 0.538); work (0.010)
H12: at (0.906, 1.884, 3.515); moved by (0.108, -0.075, 0.083); force (-2.518, 1.179, -1.560); work (0.245)
H13: at (-1.009, 2.308, 3.033); moved by (-0.142, 0.173, 0.127); force (1.321, -0.483, -0.276); work (0.153)
H14: at (0.298, 0.326, 1.671); moved by (0.013, 0.218, 0.100); force (-1.344, -2.880, 3.373); work (0.154)
H15: at (2.258, 1.129, -0.671); moved by (0.019, -0.157, -0.164); force (-1.297, -1.886, 1.694); work (0.003)
H16: at (2.006, -0.637, -0.071); moved by (0.008, -0.143, 0.063); force (-0.247, -0.391, -0.120); work (-0.023)
H17: at (-0.257, 1.410, -1.074); moved by (-0.152, -0.144, 0.025); force (2.112, -0.516, 0.561); work (0.116)
H18: at (-1.703, -0.494, -0.838); moved by (0.077, -0.131, 0.010); force (-12.099, 1.475, 0.414); work (0.560)
H19: at (0.877, -2.020, -1.062); moved by (0.086, -0.058, 0.210); force (3.105, -0.715, -0.209); work (-0.132)
H20: at (-0.862, -3.786, -0.874); moved by (0.133, -0.059, -0.112); force (-2.120, 1.155, -0.037); work (0.173)
H21: at (-2.297, -2.565, -1.289); moved by (-0.072, 0.034, 0.048); force (0.677, 0.118, 0.095); work (0.020)
H22: at (-1.055, -2.994, -3.412); moved by (0.020, -0.223, -0.018); force (0.075, 4.033, -4.623); work (0.407)

Sum of the work: 11.137 eV. Energy above the relaxed shape: 10.264 eV

**CC(=O)c1cc([Si](C)(C)C)on1**

C1: at (2.628, 3.695, 1.103); moved by (0.017, -0.009, 0.021); force (1.738, -1.138, -1.958); work (0.001)
C2: at (2.172, 2.815, -0.044); moved by (-0.041, 0.004, 0.012); force (1.868, -0.534, -0.951); work (0.045)
O3: at (2.661, 2.935, -1.172); moved by (0.040, -0.019, 0.017); force (-1.068, -0.089, 1.216); work (0.010)
C4: at (1.290, 1.643, 0.275); moved by (0.022, -0.059, 0.035); force (0.548, 2.115, -3.988); work (0.126)
C5: at (0.684, 0.706, -0.723); moved by (-0.074, -0.026, -0.061); force (3.384, 3.237, 1.940); work (0.226)
C6: at (0.056, -0.113, 0.031); moved by (0.114, -0.069, -0.070); force (-4.196, -2.055, 3.607); work (0.295)
Si7: at (-1.185, -1.587, -0.234); moved by (-0.046, -0.045, 0.016); force (2.637, 0.895, -0.723); work (0.087)
C8: at (-0.992, -1.963, -2.030); moved by (-0.072, -0.033, 0.027); force (3.067, 1.879, -0.290); work (0.145)
C9: at (-2.835, -1.103, 0.180); moved by (0.062, -0.018, 0.029); force (-2.301, 1.006, -2.505); work (0.117)
C10: at (-0.567, -2.917, 0.826); moved by (-0.011, 0.022, -0.006); force (0.202, -2.214, 0.374); work (0.027)
O11: at (0.003, 0.446, 1.362); moved by (0.039, 0.011, -0.016); force (-0.255, -1.390, -0.266); work (0.010)
N12: at (0.819, 1.561, 1.436); moved by (0.020, 0.031, -0.018); force (-1.077, -1.511, 1.402); work (0.047)
H13: at (1.828, 4.124, 1.525); moved by (0.103, -0.041, 0.008); force (-3.053, 1.675, 1.576); work (0.185)
H14: at (3.073, 3.117, 1.888); moved by (-0.004, 0.004, 0.019); force (0.459, -0.449, 0.204); work (0.000)
H15: at (3.287, 4.470, 0.731); moved by (-0.010, 0.007, 0.012); force (0.214, -0.120, -0.087); work (0.002)
H16: at (0.958, 0.705, -1.696); moved by (-0.020, 0.061, 0.015); force (0.580, -0.175, -2.740); work (0.032)
H17: at (-1.526, -2.798, -2.295); moved by (-0.012, 0.005, 0.036); force (-1.480, -1.891, -0.919); work (0.012)
H18: at (-1.182, -1.105, -2.691); moved by (0.062, -0.007, -0.009); force (-0.529, -0.275, 0.275); work (0.017)
H19: at (0.096, -2.178, -2.298); moved by (-0.025, -0.029, -0.005); force (-1.176, 0.011, 0.660); work (-0.013)
H20: at (-3.187, -0.242, -0.482); moved by (0.051, 0.007, -0.021); force (0.514, -0.926, 0.981); work (0.000)
H21: at (-2.960, -0.859, 1.173); moved by (0.030, -0.064, -0.025); force (-0.163, 0.851, 2.200); work (0.057)
H22: at (-3.565, -1.892, -0.004); moved by (0.001, 0.036, 0.022); force (0.127, -0.246, -0.162); work (0.006)
H23: at (0.497, -3.178, 0.644); moved by (0.013, 0.013, 0.019); force (-0.618, 0.171, -0.083); work (0.004)
H24: at (-0.632, -2.683, 1.884); moved by (0.002, -0.013, -0.002); force (-0.096, 0.197, 0.153); work (0.002)
H25: at (-1.173, -3.867, 0.688); moved by (-0.013, -0.034, 0.022); force (0.675, 0.978, 0.084); work (0.020)

Sum of the work: 1.460 eV. Energy above the relaxed shape: 1.448 eV